**Deprotonation enthalpies (computed, isolated molecules, 298.15 K, from a machine-learned potential, ±0.02 eV)**

**[N-]=[N+]=NCC(=O)CF**

ion formed: atom, deprotonation enthalpy (eV)
- [N-]=[N+]=N[CH-]C(=O)CF: C, 14.963
- [N-]=[N+]=NCC(=O)[CH-]F: C, 15.290

**O=Cc1cc(O)ccn1**

- O=Cc1cc([O-])ccn1: O, 14.392

**OCc1ncncn1**

- [O-]Cc1ncncn1: O, 15.951

**O=CCn1cnnn1**

- O=C[CH-]n1cnnn1: C, 14.360